Effects of one substituent (calculated, gas phase, 298.15 K, from a machine-learned potential, ±2 kJ/mol)

**Bond dissociation enthalpy**

substituent	molecule	product	bond dissociation enthalpy (kJ/mol)
ethynyl	C#Cc1cccc(S(=O)(=O)NCBr)c1	C#Cc1c[c]ccc1 + O=[S](=O)NCBr	358
vinyl	C=Cc1cccc(S(=O)(=O)NCBr)c1	C=Cc1c[c]ccc1 + O=[S](=O)NCBr	361
phenyl	O=S(=O)(NCBr)c1cccc(-c2ccccc2)c1	O=[S](=O)NCBr + [c]1cccc(-c2ccccc2)c1	361
methyl	Cc1cccc(S(=O)(=O)NCBr)c1	Cc1c[c]ccc1 + O=[S](=O)NCBr	361
ethyl	CCc1cccc(S(=O)(=O)NCBr)c1	CCc1c[c]ccc1 + O=[S](=O)NCBr	363

substituent	molecule	product	bond dissociation enthalpy (kJ/mol)
bromo	OC(CS)CBr	OC([CH]Br)CS + [H]	416
methyl	CCC(O)CS	C[CH]C(O)CS + [H]	419
methylsulfonyl	CS(=O)(=O)CC(O)CS	CS(=O)(=O)[CH]C(O)CS + [H]	423
benzyl	OC(CS)CCc1ccccc1	OC([CH]Cc1ccccc1)CS + [H]	424
trifluoromethyl	OC(CS)CC(F)(F)F	OC([CH]C(F)(F)F)CS + [H]	429

**Imine formation with methylamine with CN**

substituent	molecule	product	reaction enthalpy (kJ/mol)
4-(trifluoromethyl)phenyl	O=CCC(Cc1ccc(C(F)(F)F)cc1)B(O)O	CN=CCC(Cc1ccc(C(F)(F)F)cc1)B(O)O + O	-31
vinyl	C=CCC(CC=O)B(O)O	C=CCC(CC=NC)B(O)O + O	-31
acetoxy	CC(=O)OCC(CC=O)B(O)O	CN=CCC(COC(C)=O)B(O)O + O	-26
aminomethyl	NCCC(CC=O)B(O)O	CN=CCC(CCN)B(O)O + O	-22
dimethylphosphino	CP(C)CC(CC=O)B(O)O	CN=CCC(CP(C)C)B(O)O + O	-20